**Geometry of O=[N+]([O-])[C@H]1C[C@@H]1[C@H]1CO1, C5H7NO3 (calculated, gas phase, Å, at the energy minimum)**

Rotational constants (GHz): 3.557, 1.047, 0.938

16
O=[N+]([O-])[C@H]1C[C@@H]1[C@H]1CO1 C5H7NO3
H 0.92 -0.82 -0.93
H -0.32 1.53 0.65
C -1.97 -0.89 -0.67
O -1.17 -1.75 0.16
O 1.88 2.19 -0.39
H 1.75 0.69 1.65
C 0.98 0.06 -0.32
O 2.06 0.92 -2.14
C -1.38 -0.40 0.57
H -3.02 -1.14 -0.70
H 1.13 -1.05 1.56
C -0.16 0.46 0.57
N 1.70 1.14 -1.00
C 1.12 -0.04 1.17
H -1.51 -0.62 -1.61
H -2.02 -0.29 1.44